**Isomers, calculated (isolated molecules, 298.15 K)**

C15H23N3O3S (±1.3 kJ/mol)

isomer: enthalpy above the lowest of these (kJ/mol)
- O=S(=O)(Nc1cccnn1)[C@@H]1CCO[C@@H]2CCCC[C@H]2CC1: 0.0
- O=S(=O)(Nc1cccnn1)[C@@H]1CCO[C@H]2CCCC[C@@H]2CC1: 0.5
- O=S(=O)(Nc1cccnn1)[C@@H]1CCO[C@@H]2CCCC[C@@H]2CC1: 6.6
- O=S(=O)(Nc1cccnn1)[C@@H]1CCO[C@H]2CCCC[C@H]2CC1: 9.7

C12H13NO4S (±3 kJ/mol)

- CS(=O)(=O)[C@@H]1C(=O)NC(=O)[C@H]1Cc1ccccc1: 0.0
- CCOc1cc(C)c(COC(=O)O)c2ncsc12: 18.7
- C[S@@](=O)[C@H]1CC[C@@H](c2ccc([N+](=O)[O-])cc2)C1=O: 394.2
- CS(=O)(=O)/C(=C/c1ccc([N+](=O)[O-])cc1)C1CC1: 497.6
- C=C(CO/C=C\c1ccc([N+](=O)[O-])cc1)[S@@](C)=O: 553.7
- C=CO[C@@H](/C=C/[S@@](C)=O)c1ccc([N+](=O)[O-])cc1: 562.4

C20H29NO2S (±4 kJ/mol)

- O=C(N[C@@H]1CCCSC1)c1ccccc1OCC1CCCCCC1: 0.0
- O=S(=O)(c1ccccc1)[C@@H]1CC[C@@H]2CC[C@@H]3CCCC[C@H]3N[C@H]2C1: 33.3

C11H20OS (±1 kJ/mol)

- C[S@@](=O)[C@H]1CCC=C[C@@H]1C(C)(C)C: 0.0
- C[S@@](=O)[C@@H]1CCC=C[C@H]1C(C)(C)C: 6.3
- C[S@@](=O)[C@H]1CCC=C[C@H]1C(C)(C)C: 15.1
- C[S@@](=O)[C@@H]1CCC=C[C@@H]1C(C)(C)C: 18.8

C9H13N (±1.9 kJ/mol)

- CC(C)(C)CC#CCC#N: 0.0
- C=C/C=C/NC(C=C)C=C: 70.6
- C=C[C@@H](C)N/C=C\C#CC: 88.9
- C#C/C=C\N[C@@H](C=C)CC: 102.4
- C=C[C@@H](C#CC)N/C=C/C: 122.5
- C=C/C=C/N(C)CC#CC: 124.0

C10H11NO2 (±1 kJ/mol)

- O=C(O)[C@@H]1N[C@H]1Cc1ccccc1: 0.0
- O=C(O)[C@@H]1N[C@@H]1Cc1ccccc1: 6.4

C17H33N3S (±1.3 kJ/mol)

- CN(C)[C@@H]1CNCC[C@]2(SC3CCCC3)CCCCN[C@H]12: 0.0
- CN(C)[C@@H]1CNCC[C@]2(SC3CCCC3)CCCCN[C@@H]12: 11.5
- CN(C)[C@@H]1CNCC[C@@]2(SC3CCCC3)CCCCN[C@@H]12: 14.8
- CN(C)[C@@H]1CNCC[C@@]2(SC3CCCC3)CCCCN[C@H]12: 18.6

C7H11NO4 (±0.9 kJ/mol)

- NC[C@@H](O)/C=C/C(=O)CC(=O)O: 0.0
- NC[C@@H](O)/C=C\C(=O)CC(=O)O: 11.9